## Calculated reaction enthalpies from bond strengths (isolated molecules, 298.15 K, bond dissociation enthalpies in kJ/mol, machine-learned potential, ±1.9 kJ/mol)

C=CC(N)N=C=O + N (ammonia) -> NN (hydrazine) + C=CCN=C=O: ΔH 137.4 kJ/mol
  broken: N-C in C=CC(N)N=C=O 294.2, N-H in N (ammonia) 448.6
  formed: N-N in NN (hydrazine) 273.5, C-H in C=CCN=C=O 331.9